## Bond dissociation enthalpy by substituent (calculated, isolated molecules, 298.15 K, from a machine-learned potential, ±3 kJ/mol)

| substituent | molecule | product | bond dissociation enthalpy (kJ/mol) |
| --- | --- | --- | --- |
| dimethylamino | C#Cc1cccc2cc(N(C)C)[nH]c12 | C#Cc1cccc2c1[N]C(N(C)C)=C2 + [H] | 351 |
| amino | C#Cc1cccc2cc(N)[nH]c12 | C#Cc1cccc2c1[N]C(N)=C2 + [H] | 358 |
| hydroxy | C#Cc1cccc2cc(O)[nH]c12 | C#Cc1cccc2c1[N]C(O)=C2 + [H] | 359 |
| methoxy | C#Cc1cccc2cc(OC)[nH]c12 | C#Cc1cccc2c1[N]C(OC)=C2 + [H] | 361 |
| fluoro | C#Cc1cccc2cc(F)[nH]c12 | C#Cc1cccc2c1[N]C(F)=C2 + [H] | 373 |
| acetamido | C#Cc1cccc2cc(NC(C)=O)[nH]c12 | C#Cc1cccc2c1[N]C(NC(C)=O)=C2 + [H] | 377 |
| mercapto | C#Cc1cccc2cc(S)[nH]c12 | C#Cc1cccc2c1[N]C(S)=C2 + [H] | 383 |
| acetoxy | C#Cc1cccc2cc(OC(C)=O)[nH]c12 | C#Cc1cccc2c1[N]C(OC(C)=O)=C2 + [H] | 384 |
| cyclopropyl | C#Cc1cccc2cc(C3CC3)[nH]c12 | C#Cc1cccc2c1[N]C(C1CC1)=C2 + [H] | 385 |
| chloro | C#Cc1cccc2cc(Cl)[nH]c12 | C#Cc1cccc2c1[N]C(Cl)=C2 + [H] | 387 |
| bromo | C#Cc1cccc2cc(Br)[nH]c12 | C#Cc1cccc2c1[N]C(Br)=C2 + [H] | 388 |
| hydroxymethyl | C#Cc1cccc2cc(CO)[nH]c12 | C#Cc1cccc2c1[N]C(CO)=C2 + [H] | 389 |
| methylthio | C#Cc1cccc2cc(SC)[nH]c12 | C#Cc1cccc2c1[N]C(SC)=C2 + [H] | 389 |
| phenyl | C#Cc1cccc2cc(-c3ccccc3)[nH]c12 | C#Cc1cccc2c1[N]C(c1ccccc1)=C2 + [H] | 390 |
| tert-butyl | C#Cc1cccc2cc(C(C)(C)C)[nH]c12 | C#Cc1cccc2c1[N]C(C(C)(C)C)=C2 + [H] | 393 |
| carbamoyl | C#Cc1cccc2cc(C(N)=O)[nH]c12 | C#Cc1cccc2c1[N]C(C(N)=O)=C2 + [H] | 393 |
| isopropyl | C#Cc1cccc2cc(C(C)C)[nH]c12 | C#Cc1cccc2c1[N]C(C(C)C)=C2 + [H] | 393 |
| ethyl | C#Cc1cccc2cc(CC)[nH]c12 | C#Cc1cccc2c1[N]C(CC)=C2 + [H] | 393 |
| benzyl | C#Cc1cccc2cc(Cc3ccccc3)[nH]c12 | C#Cc1cccc2c1[N]C(Cc1ccccc1)=C2 + [H] | 394 |
| vinyl | C#Cc1cccc2cc(C=C)[nH]c12 | C#Cc1cccc2c1[N]C(C=C)=C2 + [H] | 395 |
| aminomethyl | C#Cc1cccc2cc(CN)[nH]c12 | C#Cc1cccc2c1[N]C(CN)=C2 + [H] | 398 |
| H | C#Cc1cccc2cc[nH]c12 | C#Cc1cccc2c1[N]C=C2 + [H] | 399 |
| trifluoromethyl | C#Cc1cccc2cc(C(F)(F)F)[nH]c12 | C#Cc1cccc2c1[N]C(C(F)(F)F)=C2 + [H] | 401 |
| ethynyl | C#Cc1cc2cccc(C#C)c2[nH]1 | C#CC1=Cc2cccc(C#C)c2[N]1 + [H] | 402 |
| methylsulfonyl | C#Cc1cccc2cc(S(C)(=O)=O)[nH]c12 | C#Cc1cccc2c1[N]C(S(C)(=O)=O)=C2 + [H] | 402 |
| cyano | C#Cc1cccc2cc(C#N)[nH]c12 | C#Cc1cccc2c1[N]C(C#N)=C2 + [H] | 403 |
| carboxy | C#Cc1cccc2cc(C(=O)O)[nH]c12 | C#Cc1cccc2c1[N]C(C(=O)O)=C2 + [H] | 405 |
| acetyl | C#Cc1cccc2cc(C(C)=O)[nH]c12 | C#Cc1cccc2c1[N]C(C(C)=O)=C2 + [H] | 406 |
| nitro | C#Cc1cccc2cc([N+](=O)[O-])[nH]c12 | C#Cc1cccc2c1[N]C([N+](=O)[O-])=C2 + [H] | 407 |
| formyl | C#Cc1cccc2cc(C=O)[nH]c12 | C#Cc1cccc2c1[N]C(C=O)=C2 + [H] | 409 |
| methoxycarbonyl | C#Cc1cccc2cc(C(=O)OC)[nH]c12 | C#Cc1cccc2c1[N]C(C(=O)OC)=C2 + [H] | 415 |